Vibrations (calculated, isolated molecules, harmonic):

**C=C[C@H](S/C=C\OC)C(F)(F)F, C7H9F3OS**

Frequencies (harmonic, cm-1): 24, 45, 61, 65, 72, 113, 166, 172, 189, 224, 255, 353, 368, 370, 422, 482, 545, 570, 604, 680, 714, 732, 768, 815, 898, 912, 951, 976, 1012, 1015, 1142, 1153, 1156, 1184, 1208, 1212, 1238, 1288, 1296, 1325, 1357, 1381, 1463, 1483, 1505, 1514, 1675, 1694, 3033, 3106, 3113, 3150, 3152, 3165, 3174, 3214, 3245
Zero-point energy: 96.1 kcal/mol
Entropy at 298.15 K (vibrations below 60 cm^-1 counted as 60): 492.5 J/(mol K)
Rotational constants (GHz): 1.063, 0.560, 0.506

**C1C[C@H]2S[C@H]2C1, C5H8S**

Frequencies (harmonic, cm-1): 235, 277, 321, 585, 604, 628, 744, 842, 882, 908, 928, 945, 994, 1037, 1066, 1067, 1143, 1170, 1207, 1258, 1304, 1305, 1332, 1359, 1377, 1487, 1488, 1506, 3034, 3035, 3082, 3107, 3108, 3132, 3180, 3189
Zero-point energy: 75.6 kcal/mol
Entropy at 298.15 K (vibrations below 60 cm^-1 counted as 60): 309.6 J/(mol K)
Rotational constants (GHz): 5.074, 2.859, 2.433

**CC(=O)C/C=C/CN(C)C, C8H15NO**

Frequencies (harmonic, cm-1): 24, 43, 59, 105, 107, 131, 208, 254, 262, 299, 326, 358, 385, 394, 457, 517, 548, 605, 777, 840, 886, 900, 949, 999, 1005, 1041, 1051, 1068, 1100, 1122, 1129, 1162, 1198, 1214, 1264, 1278, 1305, 1307, 1325, 1352, 1392, 1402, 1441, 1469, 1471, 1480, 1485, 1490, 1493, 1505, 1506, 1518, 1718, 1777, 2926, 2936, 2943, 3043, 3052, 3053, 3077, 3084, 3113, 3115, 3125, 3132, 3142, 3148, 3166
Zero-point energy: 138.0 kcal/mol
Entropy at 298.15 K (vibrations below 60 cm^-1 counted as 60): 459.0 J/(mol K)
Rotational constants (GHz): 2.829, 0.530, 0.486

**CC(=O)C/C=C\CN(C)C, C8H15NO**

Frequencies (harmonic, cm-1): 54, 73, 84, 114, 137, 148, 216, 261, 266, 302, 359, 379, 407, 421, 464, 476, 584, 684, 708, 831, 860, 890, 935, 972, 989, 1016, 1032, 1064, 1069, 1106, 1124, 1179, 1191, 1213, 1225, 1273, 1304, 1318, 1341, 1386, 1390, 1430, 1442, 1465, 1470, 1476, 1486, 1490, 1495, 1506, 1508, 1518, 1702, 1778, 2938, 2940, 2946, 3029, 3034, 3042, 3068, 3087, 3088, 3115, 3116, 3139, 3160, 3168, 3190
Zero-point energy: 138.2 kcal/mol
Entropy at 298.15 K (vibrations below 60 cm^-1 counted as 60): 445.6 J/(mol K)
Rotational constants (GHz): 1.624, 1.111, 0.878

**N#C[C@]1(NC(=O)[C@@H]2CCc3nccnc3O2)C[C@@]1(S)Br, C12H11BrN4O2S**

Frequencies (harmonic, cm-1): 17, 24, 40, 52, 81, 96, 108, 132, 138, 189, 207, 210, 243, 258, 294, 304, 330, 359, 380, 401, 419, 428, 450, 484, 496, 531, 554, 567, 588, 620, 637, 667, 727, 747, 773, 782, 837, 865, 875, 899, 920, 922, 940, 962, 982, 1011, 1029, 1078, 1084, 1090, 1099, 1116, 1140, 1181, 1202, 1207, 1244, 1262, 1279, 1298, 1309, 1325, 1339, 1366, 1372, 1396, 1444, 1468, 1482, 1493, 1499, 1536, 1597, 1620, 1762, 2292, 2687, 3032, 3042, 3056, 3111, 3132, 3149, 3188, 3205, 3250, 3629
Zero-point energy: 139.6 kcal/mol
Entropy at 298.15 K (vibrations below 60 cm^-1 counted as 60): 586.4 J/(mol K)
Rotational constants (GHz): 0.549, 0.128, 0.120

**C=Cc1ccnc(C=C)n1, C8H8N2**

Frequencies (harmonic, cm-1): 80, 92, 164, 190, 214, 261, 425, 436, 479, 506, 581, 621, 629, 752, 772, 831, 872, 920, 969, 971, 1003, 1004, 1013, 1023, 1043, 1078, 1125, 1224, 1244, 1305, 1327, 1332, 1392, 1444, 1467, 1477, 1594, 1615, 1680, 1685, 3160, 3160, 3172, 3176, 3198, 3209, 3259, 3260
Zero-point energy: 89.3 kcal/mol
Entropy at 298.15 K (vibrations below 60 cm^-1 counted as 60): 386.3 J/(mol K)
Rotational constants (GHz): 2.649, 0.983, 0.717